**Bonds broken and formed (calculated, isolated molecules, 298.15 K, bond dissociation enthalpies in kJ/mol, ±3 kJ/mol)**

Oc1ccc2c(-c3ccccc3)c[nH]c2c1 + hydrogen chloride (Cl) → Oc1cc2[nH]cc(-c3ccccc3)c2cc1Cl + hydrogen ([H][H]); broken C-H in Oc1ccc2c(-c3ccccc3)c[nH]c2c1 474.8, Cl-H in hydrogen chloride (Cl) 431.1; formed C-Cl in Oc1cc2[nH]cc(-c3ccccc3)c2cc1Cl 414.2, H-H in hydrogen ([H][H]) 435.4; ΔH 905.9 - 849.6 = 56.3 kJ/mol